Distorted molecules: computed positions (Å) and forces (eV/Å, ±0.009); atoms in the order of the SMILES, hydrogens last

NC/C=C\[C@@H]1C[C@@H]1O

Energy above the relaxed shape: 0.38 eV

atom x y z Fx Fy Fz
N1 1.20 -1.82 0.56 -0.01 -0.01 0.00
C2 0.60 -0.89 1.54 0.05 0.10 -0.04
C3 -0.85 -0.69 1.23 4.02 4.21 -2.53
C4 -1.32 0.27 0.43 0.15 0.04 -0.01
C5 -0.47 1.30 -0.22 -0.04 0.00 -0.01
C6 -0.76 1.73 -1.64 0.01 0.00 -0.01
C7 0.46 0.93 -1.35 -0.03 -0.02 -0.01
O8 0.48 -0.38 -1.81 0.01 0.00 0.02
H9 2.16 -2.03 0.82 0.02 0.00 0.00
H10 0.70 -2.69 0.58 0.01 -0.01 0.00
H11 1.13 0.06 1.46 0.02 -0.01 0.01
H12 0.71 -1.24 2.57 -0.01 -0.01 0.00
H13 -1.47 -1.32 1.60 -4.21 -4.32 2.58
H14 -2.39 0.31 0.24 -0.01 0.00 0.00
H15 -0.11 2.08 0.44 0.01 0.00 0.01
H16 -1.54 1.19 -2.15 0.00 0.00 0.00
H17 -0.66 2.77 -1.90 0.00 0.00 0.00
H18 1.42 1.44 -1.37 0.01 0.01 0.00
H19 0.81 -0.95 -1.09 -0.01 0.01 -0.02

Cc1ccc(/C=C/C=C/C=C/C2CC2)cc1

Energy above the relaxed shape: 0.54 eV

atom x y z Fx Fy Fz
C1 3.05 -4.29 4.65 -0.61 -1.44 1.74
C2 2.50 -3.54 3.54 -0.57 2.47 -2.32
C3 1.73 -2.34 3.73 0.48 -2.22 0.80
C4 1.16 -1.66 2.70 0.55 0.69 -1.50
C5 1.47 -2.02 1.36 -0.74 0.03 -0.25
C6 0.89 -1.32 0.19 -0.50 1.31 1.30
C7 0.02 -0.26 0.25 1.28 -1.78 -1.38
C8 -0.46 0.39 -0.95 0.88 -0.60 0.38
C9 -1.32 1.40 -0.93 -0.59 0.62 -1.35
C10 -1.80 2.04 -2.14 -1.19 1.34 1.08
C11 -2.71 3.07 -2.14 0.06 -0.74 0.45
C12 -3.25 3.77 -3.34 0.03 -0.91 1.17
C13 -2.46 3.80 -4.59 -1.29 0.55 -1.29
C14 -2.56 5.01 -3.72 -0.43 2.67 -1.40
C15 2.29 -3.14 1.12 -0.81 1.18 1.81
C16 2.80 -3.85 2.20 0.26 -0.91 0.79
H17 4.03 -4.70 4.42 0.30 -0.01 0.03
H18 3.10 -3.70 5.58 0.12 -0.16 -0.44
H19 2.39 -5.16 4.88 0.57 0.63 -0.14
H20 1.50 -2.08 4.76 0.00 0.30 0.21
H21 0.61 -0.74 2.89 -0.05 -0.37 -0.03
H22 1.27 -1.61 -0.77 0.11 -0.27 -0.52
H23 -0.34 0.07 1.18 -0.46 0.44 1.01
H24 -0.03 0.06 -1.89 -0.08 -0.09 -0.05
H25 -1.72 1.74 0.00 -0.32 0.32 0.71
H26 -1.43 1.70 -3.08 0.31 -0.31 -0.64
H27 -3.13 3.42 -1.17 0.41 -0.34 -0.59
H28 -4.32 3.80 -3.43 -0.07 -0.16 0.01
H29 -3.00 3.80 -5.55 0.34 0.06 0.70
H30 -1.53 3.33 -4.64 1.19 -0.79 0.10
H31 -1.69 5.36 -3.20 0.07 -0.29 0.21
H32 -3.16 5.87 -4.14 0.61 -1.17 0.66
H33 2.50 -3.41 0.14 0.40 -0.47 -1.38
H34 3.44 -4.73 2.00 -0.26 0.39 0.12

CC(C)CSSCc1cccs1

Energy above the relaxed shape: 11.84 eV

atom x y z Fx Fy Fz
C1 -1.38 -0.31 -1.85 0.35 6.06 7.84
C2 0.07 -0.09 -1.65 1.32 -9.69 -7.19
C3 0.93 0.04 -2.92 -22.78 -1.23 -6.06
C4 0.21 0.88 -0.83 8.11 13.87 -1.82
S5 2.09 1.51 -0.26 -1.78 -2.50 -0.16
S6 2.56 -0.36 0.54 0.62 1.22 0.53
C7 1.83 -0.13 2.31 13.19 -6.70 -2.38
C8 0.62 -0.25 2.27 -15.24 4.73 1.76
C9 -0.44 -0.99 2.13 -0.75 -6.59 -3.46
C10 -1.86 -0.50 2.18 4.67 -8.98 -2.58
C11 -1.78 0.62 2.62 -1.76 12.33 4.00
S12 -0.21 1.42 2.76 -0.65 -1.49 -0.15
H13 -1.83 0.39 -2.43 -0.93 3.16 -1.31
H14 -1.64 -1.02 -2.35 -2.23 -9.68 -5.67
H15 -2.08 -0.36 -0.86 2.05 0.15 -1.87
H16 0.52 -1.03 -1.27 -0.43 0.03 0.70
H17 0.19 0.83 -3.71 3.00 -1.37 2.34
H18 0.86 -0.83 -3.66 -0.59 0.40 1.41
H19 1.75 0.08 -2.86 19.13 2.73 1.94
H20 0.10 2.01 -1.37 -0.45 -2.86 1.07
H21 -0.30 0.90 -0.08 -5.26 0.26 8.62
H22 2.24 -1.13 2.75 0.09 1.46 -0.41
H23 2.28 0.62 2.75 2.24 3.89 2.08
H24 -0.12 -2.10 1.67 -1.32 2.43 1.36
H25 -2.62 -1.15 1.94 -1.80 -0.99 -0.25
H26 -2.67 1.27 2.87 1.18 -0.63 -0.36

CC#CC[C@@H](CN)Oc1ccccc1

Energy above the relaxed shape: 2.17 eV

atom x y z Fx Fy Fz
C1 -1.63 -1.34 -4.61 1.41 0.90 5.06
C2 -0.77 -0.79 -3.38 -5.16 -3.20 -7.41
C3 -0.10 -0.38 -2.53 2.55 1.03 3.75
C4 0.64 -0.01 -1.40 2.97 3.76 1.01
C5 0.46 -0.77 -0.10 -5.05 0.25 -2.24
C6 1.04 -2.08 -0.17 1.77 -2.94 -2.35
N7 0.65 -2.93 0.89 1.61 -0.43 4.40
O8 0.98 -0.17 0.95 2.66 2.54 4.57
C9 0.42 0.92 1.66 0.87 -1.63 -2.32
C10 -0.72 1.42 1.16 -2.19 3.23 2.11
C11 -1.32 2.54 1.89 -0.52 -0.99 -1.13
C12 -0.72 3.04 3.00 2.28 -0.91 0.26
C13 0.58 2.50 3.42 -2.29 1.02 -1.17
C14 1.13 1.50 2.72 0.31 -2.44 -0.94
H15 -1.29 -0.94 -5.47 0.66 1.64 -2.43
H16 -2.65 -1.12 -4.35 -0.57 -0.03 -0.36
H17 -1.43 -2.37 -4.67 -0.10 -1.52 0.13
H18 0.43 1.13 -1.22 0.42 -2.02 -0.05
H19 1.77 -0.03 -1.62 -1.43 0.02 0.16
H20 -0.68 -0.89 0.02 1.24 -0.03 -0.01
H21 0.66 -2.60 -1.09 0.28 0.68 0.28
H22 2.15 -1.96 -0.32 -0.65 -0.08 0.19
H23 1.14 -2.56 1.82 -1.57 -1.08 -2.57
H24 1.01 -3.91 0.83 -0.34 1.38 -0.33
H25 -1.24 1.05 0.32 -0.34 -0.54 -0.87
H26 -2.31 2.98 1.56 1.23 -0.63 0.24
H27 -1.13 3.86 3.52 -0.47 0.78 0.60
H28 1.19 2.87 4.18 0.21 0.92 1.36
H29 2.04 0.99 3.00 0.21 0.32 0.08

OCCCOCc1ccc(C(F)(F)F)cc1

Energy above the relaxed shape: 1.36 eV

atom x y z Fx Fy Fz
O1 3.30 0.11 1.38 0.02 -0.02 -0.02
C2 2.88 -1.23 1.18 0.00 0.03 0.01
C3 1.89 -1.70 2.23 0.01 0.00 0.00
C4 0.51 -1.10 2.04 0.02 -0.01 0.00
O5 0.62 0.32 2.13 0.00 0.00 -0.01
C6 -0.59 0.97 1.78 0.01 0.00 0.01
C7 -0.91 0.87 0.31 0.11 0.01 -0.04
C8 0.10 1.03 -0.64 0.16 0.10 0.11
C9 -0.19 0.95 -1.99 0.10 0.15 0.83
C10 -1.50 0.69 -2.41 2.22 0.01 1.73
C11 -1.54 0.48 -3.81 -8.11 1.16 -2.81
F12 -3.07 0.83 -4.15 1.78 -0.31 0.92
F13 -1.58 -0.72 -4.28 1.73 -1.18 -0.04
F14 -1.03 1.33 -4.62 2.22 0.19 -0.22
C15 -2.51 0.52 -1.47 -0.37 -0.19 -0.25
C16 -2.21 0.61 -0.11 0.04 0.08 -0.16
H17 2.51 0.60 1.63 -0.02 0.01 0.01
H18 3.78 -1.84 1.21 0.01 0.00 0.00
H19 2.44 -1.35 0.18 -0.01 -0.01 -0.01
H20 1.79 -2.79 2.17 0.00 0.00 0.00
H21 2.27 -1.46 3.22 0.00 0.00 -0.01
H22 0.12 -1.39 1.06 0.00 0.00 0.00
H23 -0.18 -1.46 2.81 -0.01 0.00 0.01
H24 -0.44 2.01 2.06 -0.02 -0.01 -0.02
H25 -1.42 0.57 2.37 0.00 0.00 0.00
H26 1.11 1.22 -0.32 0.00 -0.01 0.03
H27 0.59 1.08 -2.73 0.06 -0.01 0.02
H28 -3.52 0.32 -1.80 0.07 0.00 -0.07
H29 -2.99 0.47 0.62 0.00 0.01 -0.05

C=CC(=O)/C=C\[C@@H](O)c1ccc(C(F)(F)F)cc1

Energy above the relaxed shape: 9.31 eV

atom x y z Fx Fy Fz
C1 5.07 1.47 1.60 -5.07 -2.90 -2.42
C2 4.33 0.38 2.22 -1.42 9.46 -6.00
C3 2.74 0.51 2.20 7.75 -4.08 2.14
O4 2.46 -0.49 2.82 -4.13 -1.58 1.26
C5 2.02 1.41 1.50 -7.28 -2.55 -4.12
C6 0.86 0.99 0.68 2.79 0.30 5.30
C7 0.06 -0.36 1.10 5.61 2.44 -6.86
O8 -0.37 -0.24 2.27 -0.70 -1.56 9.46
C9 -0.89 -0.41 0.04 -6.62 -3.06 -3.07
C10 -0.66 -0.57 -1.51 3.84 1.63 11.40
C11 -1.57 -0.82 -2.30 -5.53 -0.37 -11.56
C12 -2.96 -0.69 -2.08 3.95 -0.43 4.66
C13 -3.99 -0.91 -3.06 4.06 -4.48 0.89
F14 -4.09 -2.31 -3.37 -0.20 1.71 0.38
F15 -5.06 -0.52 -2.59 -5.60 1.56 0.76
F16 -3.64 -0.36 -4.15 -0.15 1.61 -3.48
C17 -3.18 -0.51 -0.68 -3.62 -1.92 -3.24
C18 -2.36 -0.62 0.39 5.24 2.99 0.10
H19 6.11 1.39 1.53 1.22 0.52 0.12
H20 4.43 2.00 0.65 2.22 -0.99 2.84
H21 4.84 0.04 2.97 1.86 -3.10 4.15
H22 2.41 2.18 1.03 2.21 4.10 -1.08
H23 0.34 1.82 0.30 -0.41 0.66 -1.35
H24 0.91 -1.01 1.05 0.17 -1.39 -0.58
H25 0.36 -0.70 2.93 -2.48 2.04 -2.32
H26 0.34 -0.48 -1.56 3.46 0.03 -1.79
H27 -1.29 -0.83 -3.63 -0.57 -0.31 4.12
H28 -4.21 -0.68 -0.48 -1.05 0.64 0.59
H29 -2.76 -0.28 1.36 0.46 -0.98 -0.31